**Calculated enthalpies of isomers of C6H10N2O2 (isolated molecules, 298.15 K, machine-learned potential, ±0.2 kcal/mol)**

isomer: relative enthalpy (kcal/mol)
CC(=O)C[C@H]1N[C@@H]1C(N)=O: 0.0
CC(=O)C[C@H]1N[C@H]1C(N)=O: 0.8